Conformers, computed (gas phase, atoms numbered as in the SMILES, hydrogens last, ±0.004 eV)

S/C=C\OCS

{"conformer": "1", "shape": "H7-S1-C2-C3 -1°; C2-C3-O4-C5 168°; C3-O4-C5-S6 68°; O4-C5-S6-H12 67°", "delta_e_ev": 0.000}
{"conformer": "2", "shape": "H7-S1-C2-C3 -3°; C2-C3-O4-C5 152°; C3-O4-C5-S6 -76°; O4-C5-S6-H12 76°", "delta_e_ev": 0.021}
{"conformer": "3", "shape": "H7-S1-C2-C3 -175°; C2-C3-O4-C5 163°; C3-O4-C5-S6 69°; O4-C5-S6-H12 67°", "delta_e_ev": 0.048}
{"conformer": "4", "shape": "H7-S1-C2-C3 -2°; C2-C3-O4-C5 -166°; C3-O4-C5-S6 -174°; O4-C5-S6-H12 -74°", "delta_e_ev": 0.080}

S/C=C/OCc1ccccc1

{"conformer": "1", "shape": "H12-S1-C2-C3 117°; C2-C3-O4-C5 -1°; C3-O4-C5-C6 73°; O4-C5-C6-C7 33°", "delta_e_ev": 0.000}
{"conformer": "2", "shape": "H12-S1-C2-C3 -1°; C2-C3-O4-C5 4°; C3-O4-C5-C6 -73°; O4-C5-C6-C7 147°", "delta_e_ev": 0.090}
{"conformer": "3", "shape": "H12-S1-C2-C3 0°; C2-C3-O4-C5 -1°; C3-O4-C5-C6 -178°; O4-C5-C6-C7 -115°", "delta_e_ev": 0.099}
{"conformer": "4", "shape": "H12-S1-C2-C3 179°; C2-C3-O4-C5 1°; C3-O4-C5-C6 178°; O4-C5-C6-C7 -54°", "delta_e_ev": 0.119}
{"conformer": "5", "shape": "H12-S1-C2-C3 0°; C2-C3-O4-C5 161°; C3-O4-C5-C6 67°; O4-C5-C6-C7 44°", "delta_e_ev": 0.142}

S/C=C/OCc1cccs1

{"conformer": "1", "shape": "H11-S1-C2-C3 -6°; C2-C3-O4-C5 -2°; C3-O4-C5-C6 72°; O4-C5-C6-C7 -140°", "delta_e_ev": 0.000}
{"conformer": "2", "shape": "H11-S1-C2-C3 -6°; C2-C3-O4-C5 -2°; C3-O4-C5-C6 74°; O4-C5-C6-C7 34°", "delta_e_ev": 0.021}
{"conformer": "3", "shape": "H11-S1-C2-C3 -177°; C2-C3-O4-C5 -5°; C3-O4-C5-C6 74°; O4-C5-C6-C7 34°", "delta_e_ev": 0.035}
{"conformer": "4", "shape": "H11-S1-C2-C3 1°; C2-C3-O4-C5 -2°; C3-O4-C5-C6 -178°; O4-C5-C6-C7 51°", "delta_e_ev": 0.038}

SCO/C=C\Br

{"conformer": "1", "shape": "H7-S1-C2-O3 66°; S1-C2-O3-C4 68°; C2-O3-C4-C5 -180°", "delta_e_ev": 0.000}
{"conformer": "2", "shape": "H7-S1-C2-O3 67°; S1-C2-O3-C4 67°; C2-O3-C4-C5 168°", "delta_e_ev": 0.002}
{"conformer": "3", "shape": "H7-S1-C2-O3 -81°; S1-C2-O3-C4 75°; C2-O3-C4-C5 -166°", "delta_e_ev": 0.042}
{"conformer": "4", "shape": "H7-S1-C2-O3 -86°; S1-C2-O3-C4 73°; C2-O3-C4-C5 -178°", "delta_e_ev": 0.045}
{"conformer": "5", "shape": "H7-S1-C2-O3 -73°; S1-C2-O3-C4 180°; C2-O3-C4-C5 175°", "delta_e_ev": 0.101}

SCO/C=C/Cl

{"conformer": "1", "shape": "H7-S1-C2-O3 73°; S1-C2-O3-C4 75°; C2-O3-C4-C5 -3°", "delta_e_ev": 0.000}
{"conformer": "2", "shape": "H7-S1-C2-O3 -77°; S1-C2-O3-C4 80°; C2-O3-C4-C5 3°", "delta_e_ev": 0.016}
{"conformer": "3", "shape": "H7-S1-C2-O3 -68°; S1-C2-O3-C4 -69°; C2-O3-C4-C5 -169°", "delta_e_ev": 0.024}
{"conformer": "4", "shape": "H7-S1-C2-O3 -74°; S1-C2-O3-C4 -179°; C2-O3-C4-C5 2°", "delta_e_ev": 0.035}
{"conformer": "5", "shape": "H7-S1-C2-O3 -79°; S1-C2-O3-C4 76°; C2-O3-C4-C5 -149°", "delta_e_ev": 0.038}

[SiH3]/C=C\OCBr

{"conformer": "1", "shape": "C2-C3-O4-C5 -179°; C3-O4-C5-Br6 74°", "delta_e_ev": 0.000}
{"conformer": "2", "shape": "C2-C3-O4-C5 -169°; C3-O4-C5-Br6 -74°", "delta_e_ev": 0.006}
{"conformer": "3", "shape": "C2-C3-O4-C5 -1°; C3-O4-C5-Br6 76°", "delta_e_ev": 0.094}
{"conformer": "4", "shape": "C2-C3-O4-C5 -1°; C3-O4-C5-Br6 -179°", "delta_e_ev": 0.226}